Calculated geometry (isolated molecules, Å, at the energy minimum)

41
C12H18BrN7O2S
C -0.272 -3.863 0.036
H 1.783 2.245 0.560
C 0.151 2.042 -0.769
Br -2.807 0.775 -0.271
H 0.608 -0.500 -2.834
H 1.859 5.672 1.233
N -0.198 -4.369 -1.198
C 1.230 -0.219 -0.149
H 2.411 4.059 1.687
C -0.214 -0.080 -2.257
N 0.933 -3.325 0.464
C 0.578 -0.698 1.158
N -2.426 -4.941 -1.142
N 1.087 4.120 0.080
H -0.956 4.658 -0.069
H -3.476 -4.567 0.577
H 0.809 -0.040 2.000
C 0.132 0.563 -0.890
H -1.855 -1.461 -1.929
N -0.850 -0.814 0.911
C -1.112 -0.224 -0.375
H 0.778 4.590 2.130
O 0.431 -2.698 2.817
H -1.413 -0.424 1.650
C -1.439 -3.921 0.783
N -1.268 -4.897 -1.764
H 2.129 0.357 0.045
C 0.017 4.879 -0.525
H -0.809 0.595 -2.875
H 1.678 -3.395 -0.215
O 2.637 -2.179 1.775
C -2.503 -4.477 0.116
N -1.013 -1.080 -1.521
C 1.551 4.636 1.353
S 1.217 -2.285 1.702
H 1.513 -1.079 -0.753
H -0.629 2.558 -1.313
H 0.229 5.939 -0.409
C 1.018 2.747 -0.020
H -1.501 -3.548 1.792
H -0.041 4.654 -1.588
SMILES: CN(C)/C=C/[C@]12CN[C@@]1(Br)N[C@@H](S(=O)(=O)Nc1ccnnn1)C2

27
C8H17BrSi
C -0.112 0.197 -3.845
H 0.183 3.007 1.156
H -2.318 1.144 1.060
H 0.546 -2.035 -0.056
Si 0.050 0.568 1.545
C -1.807 0.474 1.753
C 0.430 0.103 -0.248
H -2.186 -0.535 1.588
C 0.885 -0.643 2.690
C 0.199 -1.614 -2.145
H 0.959 0.328 -3.939
H 0.491 -1.652 2.560
H 0.332 2.627 2.870
H -0.748 0.832 -4.444
H -1.054 -1.401 -0.410
H -1.699 -0.815 -2.939
H -2.089 0.769 2.765
Br 2.371 0.327 -0.532
H 1.253 -1.519 -2.405
H 0.725 -0.356 3.731
H 1.709 2.391 1.789
H -0.088 -2.654 -2.315
H -0.005 0.835 -0.930
C -0.620 -0.717 -3.018
H 1.959 -0.673 2.510
C 0.626 2.310 1.868
C 0.008 -1.300 -0.658
SMILES: C=CCC[C@H](Br)[Si](C)(C)C

35
C14H17NO3
H 2.607 -0.474 0.348
H 3.092 0.352 2.685
H 2.092 1.375 1.665
C 1.001 0.463 3.265
C -2.121 2.602 -3.045
H -1.164 0.528 3.331
H 1.837 -2.199 2.561
H 1.528 -3.855 1.033
C 1.773 -2.864 0.660
H 1.124 1.342 3.899
C 0.235 0.036 -0.492
O 0.565 -2.243 0.161
O 0.953 0.924 -0.862
H -2.812 2.520 -5.076
O -0.968 -0.251 -1.039
C -2.201 0.590 -4.364
C 2.110 0.434 2.218
N 2.321 -2.018 1.689
C -1.689 -0.136 -3.294
C -2.415 1.958 -4.243
H -0.427 -1.669 2.397
C -1.611 1.888 -1.968
H -1.372 2.377 -1.036
C -1.402 0.525 -2.112
H -2.287 3.665 -2.946
H 1.068 -0.408 3.923
H -1.516 -1.200 -3.359
C -0.532 -0.792 1.753
C 0.536 -0.907 0.664
H -2.429 0.085 -5.291
C -0.367 0.470 2.590
C 1.962 -0.684 1.203
H 2.479 -2.938 -0.168
H -1.515 -0.858 1.290
H -0.456 1.360 1.958
SMILES: O=C(Oc1ccccc1)[C@]12CCCC[C@H]1NCO2